Computed reaction enthalpies from bond strengths (gas phase, 298.15 K, bond dissociation enthalpies in kcal/mol, ±0.5 kcal/mol)

FC(F)c1cocn1 + hydrogen peroxide, OO → water, O + Oc1ocnc1C(F)F: ΔH -68.1 kcal/mol
  broken: H-C in FC(F)c1cocn1 122.1, O-O in hydrogen peroxide, OO 50.1
  formed: H-O in water, O 118.6, C-O in Oc1ocnc1C(F)F 121.7

FC(F)c1ncc[nH]1 + chloromethane, CCl → Cc1cnc(C(F)F)[nH]1 + hydrogen chloride, Cl: ΔH -11.3 kcal/mol
  broken: C-H in FC(F)c1ncc[nH]1 120.6, C-Cl in chloromethane, CCl 83.6
  formed: C-C in Cc1cnc(C(F)F)[nH]1 112.5, H-Cl in hydrogen chloride, Cl 103.0